Conformers (calculated, gas phase, atoms numbered as in the SMILES, hydrogens last, ±0.004 eV)

**CC(=O)N[C@H]1CN(CO)S[C@H]1C(=O)c1onnc1/C(=N\O)[C@@H](C)O**

| conformer | shape | relative energy (eV) |
| --- | --- | --- |
| 1 | C1-C2-N4-C5 180°; C2-N4-C5-C6 172°; C6-N7-C8-O9 51°; N7-C8-O9-H34 65°; S10-C11-C12-O13 55°; hydrogen bond N4-H···O9 2.04 Å; hydrogen bond O9-H···O13 1.87 Å; hydrogen bond O24-H···N20 2.03 Å | 0.000 |
| 2 | C1-C2-N4-C5 176°; C2-N4-C5-C6 77°; C6-N7-C8-O9 -54°; N7-C8-O9-H34 85°; S10-C11-C12-O13 -122°; hydrogen bond N4-H···O24 2.04 Å; hydrogen bond O24-H···O13 2.27 Å | 0.274 |
| 3 | C1-C2-N4-C5 -180°; C2-N4-C5-C6 130°; C6-N7-C8-O9 -60°; N7-C8-O9-H34 -77°; S10-C11-C12-O13 102°; hydrogen bond N4-H···O13 2.19 Å; hydrogen bond O24-H···O13 2.08 Å | 0.277 |
| 4 | C1-C2-N4-C5 178°; C2-N4-C5-C6 136°; C6-N7-C8-O9 71°; N7-C8-O9-H34 -93°; S10-C11-C12-O13 70°; hydrogen bond O21-H···O3 1.72 Å; hydrogen bond O24-H···N20 2.01 Å | 0.347 |
| 5 | C1-C2-N4-C5 -176°; C2-N4-C5-C6 82°; C6-N7-C8-O9 -55°; N7-C8-O9-H34 83°; S10-C11-C12-O13 110°; hydrogen bond N4-H···O13 2.12 Å | 0.379 |

**C=Cc1ccnc(C)c1OCC**

| conformer | shape | relative energy (eV) |
| --- | --- | --- |
| 1 | C1-C2-C3-C4 20°; C7-C9-O10-C11 -97°; C9-O10-C11-C12 178° | 0.000 |
| 2 | C1-C2-C3-C4 -163°; C7-C9-O10-C11 -96°; C9-O10-C11-C12 179° | 0.031 |
| 3 | C1-C2-C3-C4 21°; C7-C9-O10-C11 -76°; C9-O10-C11-C12 -71° | 0.039 |

**N[C@H]1NC[C@@H]1NS(=O)(=O)c1ccnc2nnccc12**

| conformer | shape | relative energy (eV) |
| --- | --- | --- |
| 1 | H20-N1-C2-N3 82°; C4-C5-N6-S7 114°; C5-N6-S7-O8 -27°; N6-S7-C10-C11 -4° | 0.000 |
| 2 | H20-N1-C2-N3 -38°; C4-C5-N6-S7 79°; C5-N6-S7-O8 29°; N6-S7-C10-C11 114° | 0.011 |
| 3 | H20-N1-C2-N3 83°; C4-C5-N6-S7 78°; C5-N6-S7-O8 30°; N6-S7-C10-C11 116° | 0.011 |
| 4 | H20-N1-C2-N3 84°; C4-C5-N6-S7 81°; C5-N6-S7-O8 -31°; N6-S7-C10-C11 -115° | 0.026 |
| 5 | H20-N1-C2-N3 83°; C4-C5-N6-S7 83°; C5-N6-S7-O8 91°; N6-S7-C10-C11 -111° | 0.094 |

**O=C(OCOC(F)(F)F)N1CCCCC1**

| conformer | shape | relative energy (eV) |
| --- | --- | --- |
| 1 | O1-C2-O3-C4 -13°; C2-O3-C4-O5 -82°; O3-C4-O5-C6 -76°; C4-O5-C6-F7 -54°; O1-C2-N10-C11 8° | 0.000 |
| 2 | O1-C2-O3-C4 11°; C2-O3-C4-O5 82°; O3-C4-O5-C6 84°; C4-O5-C6-F7 62°; O1-C2-N10-C11 -175° | 0.015 |
| 3 | O1-C2-O3-C4 -9°; C2-O3-C4-O5 -84°; O3-C4-O5-C6 171°; C4-O5-C6-F7 178°; O1-C2-N10-C11 174° | 0.075 |
| 4 | O1-C2-O3-C4 -1°; C2-O3-C4-O5 -174°; O3-C4-O5-C6 91°; C4-O5-C6-F7 63°; O1-C2-N10-C11 170° | 0.079 |

**COC(=O)[C@H](O)/C=C/C=O**

| conformer | shape | relative energy (eV) |
| --- | --- | --- |
| 1 | C1-O2-C3-O4 0°; O2-C3-C5-O6 -178°; C3-C5-O6-H15 -2°; C3-C5-C7-C8 119°; C7-C8-C9-O10 179°; hydrogen bond O6-H···O4 2.04 Å | 0.000 |
| 2 | C1-O2-C3-O4 1°; O2-C3-C5-O6 -174°; C3-C5-O6-H15 -3°; C3-C5-C7-C8 -107°; C7-C8-C9-O10 -178°; hydrogen bond O6-H···O4 2.04 Å | 0.050 |
| 3 | C1-O2-C3-O4 1°; O2-C3-C5-O6 -161°; C3-C5-O6-H15 -24°; C3-C5-C7-C8 -12°; C7-C8-C9-O10 -180°; hydrogen bond O6-H···O4 2.12 Å | 0.087 |
| 4 | C1-O2-C3-O4 1°; O2-C3-C5-O6 -173°; C3-C5-O6-H15 -6°; C3-C5-C7-C8 -113°; C7-C8-C9-O10 -4°; hydrogen bond O6-H···O4 2.04 Å | 0.140 |
| 5 | C1-O2-C3-O4 -1°; O2-C3-C5-O6 -36°; C3-C5-O6-H15 40°; C3-C5-C7-C8 -116°; C7-C8-C9-O10 180° | 0.186 |

**COC(=O)[C@H](O)/C=C\C=O**

| conformer | shape | relative energy (eV) |
| --- | --- | --- |
| 1 | C1-O2-C3-O4 1°; O2-C3-C5-O6 -172°; C3-C5-O6-H15 -4°; C3-C5-C7-C8 -89°; C7-C8-C9-O10 175°; hydrogen bond O6-H···O4 2.04 Å | 0.000 |
| 2 | C1-O2-C3-O4 0°; O2-C3-C5-O6 -177°; C3-C5-O6-H15 1°; C3-C5-C7-C8 122°; C7-C8-C9-O10 -176°; hydrogen bond O6-H···O4 2.02 Å | 0.031 |
| 3 | C1-O2-C3-O4 -1°; O2-C3-C5-O6 -40°; C3-C5-O6-H15 164°; C3-C5-C7-C8 -170°; C7-C8-C9-O10 -14°; hydrogen bond O6-H···O10 1.95 Å | 0.092 |
| 4 | C1-O2-C3-O4 0°; O2-C3-C5-O6 -168°; C3-C5-O6-H15 -60°; C3-C5-C7-C8 90°; C7-C8-C9-O10 -5°; hydrogen bond O6-H···O10 1.83 Å | 0.101 |